Bond strengths (computed, gas phase, 298.15 K, from a machine-learned potential, ±2 kJ/mol)

**CC=CC(C=O)c1ccc(C#N)cc1**

| bond | radicals formed | bond dissociation enthalpy (kJ/mol) |
| --- | --- | --- |
| C-C | [CH3] + [CH]=CC(C=O)c1ccc(C#N)cc1 | 427.6 |
| C-C | [CH]=CC + N#Cc1ccc([CH]C=O)cc1 | 345.2 |
| C-C | CC=C[CH]c1ccc(C#N)cc1 + [CH]=O | 244.1 |
| C-C | CC=C[CH]C=O + N#Cc1cc[c]cc1 | 336.7 |
| C-C | CC=CC(C=O)c1cc[c]cc1 + [C]#N | 557.9 |
| C-H | [CH2]C=CC(C=O)c1ccc(C#N)cc1 + [H] | 365.0 |
| C-H | C[C]=CC(C=O)c1ccc(C#N)cc1 + [H] | 450.6 |
| C-H | CC=[C]C(C=O)c1ccc(C#N)cc1 + [H] | 454.3 |
| C-H | CC=C[C](C=O)c1ccc(C#N)cc1 + [H] | 311.4 |
| C-H | CC=CC([C]=O)c1ccc(C#N)cc1 + [H] | 372.6 |
| C-H | CC=CC(C=O)c1[c]cc(C#N)cc1 + [H] | 474.2 |
| C-H | CC=CC(C=O)c1c[c]c(C#N)cc1 + [H] | 478.9 |

**O=C(Nc1cc(S)no1)NC1CCNC1**

| bond | radicals formed | bond dissociation enthalpy (kJ/mol) |
| --- | --- | --- |
| C-N | O=[C]NC1CCNC1 + [NH]c1cc(S)no1 | 324.9 |
| C-N | [NH]C(=O)NC1CCNC1 + Sc1c[c]on1 | 475.3 |
| C-S | O=C(Nc1c[c]no1)NC1CCNC1 + [SH] | 374.2 |
| C-N | O=[C]Nc1cc(S)no1 + [NH]C1CCNC1 | 407.4 |
| C-N | [NH]C(=O)Nc1cc(S)no1 + [CH]1CCNC1 | 383.1 |
| N-H | O=C([N]c1cc(S)no1)NC1CCNC1 + [H] | 371.3 |
| C-H | O=C(Nc1[c]c(S)no1)NC1CCNC1 + [H] | 513.7 |
| S-H | O=C(Nc1cc([S])no1)NC1CCNC1 + [H] | 353.4 |
| N-H | O=C([N]C1CCNC1)Nc1cc(S)no1 + [H] | 433.1 |
| C-H | O=C(N[C]1CCNC1)Nc1cc(S)no1 + [H] | 401.4 |
| C-H | O=C(Nc1cc(S)no1)NC1[CH]CNC1 + [H] | 411.7 |
| C-H | O=C(Nc1cc(S)no1)NC1C[CH]NC1 + [H] | 379.3 |
| N-H | O=C(Nc1cc(S)no1)NC1CC[N]C1 + [H] | 390.4 |
| C-H | O=C(Nc1cc(S)no1)NC1[CH]NCC1 + [H] | 377.9 |

**O=C(NCc1ccccc1)NCc1ccccc1**

| bond | radicals formed | bond dissociation enthalpy (kJ/mol) |
| --- | --- | --- |
| C-N | O=[C]NCc1ccccc1 + [NH]Cc1ccccc1 | 399.9 |
| C-N | [NH]C(=O)NCc1ccccc1 + [CH2]c1ccccc1 | 331.5 |
| C-C | [CH2]NC(=O)NCc1ccccc1 + [c]1ccccc1 | 408.9 |
| N-H | O=C([N]Cc1ccccc1)NCc1ccccc1 + [H] | 424.6 |
| C-H | O=C(N[CH]c1ccccc1)NCc1ccccc1 + [H] | 352.1 |
| C-H | O=C(NCc1[c]cccc1)NCc1ccccc1 + [H] | 470.4 |
| C-H | O=C(NCc1c[c]ccc1)NCc1ccccc1 + [H] | 470.6 |
| C-H | O=C(NCc1cc[c]cc1)NCc1ccccc1 + [H] | 471.2 |

**CC(=O)C1CCCC1c1ccccc1**

| bond | radicals formed | bond dissociation enthalpy (kJ/mol) |
| --- | --- | --- |
| C-C | [CH3] + O=[C]C1CCCC1c1ccccc1 | 356.2 |
| C-C | C[C]=O + [CH]1CCCC1c1ccccc1 | 339.4 |
| C-C | CC(=O)C1[CH]CCC1 + [c]1ccccc1 | 421.1 |
| C-H | [CH2]C(=O)C1CCCC1c1ccccc1 + [H] | 402.3 |
| C-H | CC(=O)[C]1CCCC1c1ccccc1 + [H] | 366.9 |
| C-H | CC(=O)C1[CH]CCC1c1ccccc1 + [H] | 408.4 |
| C-H | CC(=O)C1C[CH]CC1c1ccccc1 + [H] | 403.6 |
| C-H | CC(=O)C1CC[CH]C1c1ccccc1 + [H] | 404.0 |
| C-H | CC(=O)C1CCC[C]1c1ccccc1 + [H] | 354.6 |
| C-H | CC(=O)C1CCCC1c1[c]cccc1 + [H] | 468.4 |
| C-H | CC(=O)C1CCCC1c1c[c]ccc1 + [H] | 470.9 |
| C-H | CC(=O)C1CCCC1c1cc[c]cc1 + [H] | 473.0 |

**CS(=O)(=O)C1CCC=CC1C1CCC1**

| bond | radicals formed | bond dissociation enthalpy (kJ/mol) |
| --- | --- | --- |
| C-S | [CH3] + O=[S](=O)C1CCC=CC1C1CCC1 | 290.5 |
| C-S | C[S](=O)=O + [CH]1CCC=CC1C1CCC1 | 297.7 |
| C-C | CS(=O)(=O)C1[CH]C=CCC1 + [CH]1CCC1 | 309.5 |
| C-H | [CH2]S(=O)(=O)C1CCC=CC1C1CCC1 + [H] | 433.7 |
| C-H | CS(=O)(=O)[C]1CCC=CC1C1CCC1 + [H] | 401.1 |
| C-H | CS(=O)(=O)C1[CH]CC=CC1C1CCC1 + [H] | 403.9 |
| C-H | CS(=O)(=O)C1C[CH]C=CC1C1CCC1 + [H] | 355.5 |
| C-H | CS(=O)(=O)C1CC[C]=CC1C1CCC1 + [H] | 457.8 |
| C-H | CS(=O)(=O)C1CCC=[C]C1C1CCC1 + [H] | 459.4 |
| C-H | CS(=O)(=O)C1CCC=C[C]1C1CCC1 + [H] | 348.6 |
| C-H | CS(=O)(=O)C1CCC=CC1[C]1CCC1 + [H] | 409.8 |
| C-H | CS(=O)(=O)C1CCC=CC1C1[CH]CC1 + [H] | 419.5 |
| C-H | CS(=O)(=O)C1CCC=CC1C1C[CH]C1 + [H] | 418.9 |

**CC#CC1CC1c1cccs1**

| bond | radicals formed | bond dissociation enthalpy (kJ/mol) |
| --- | --- | --- |
| C-C | [CH3] + [C]#CC1CC1c1cccs1 | 515.6 |
| C-C | [C]#CC + [CH]1CC1c1cccs1 | 558.3 |
| C-C | CC#CC1[CH]C1 + [c]1cccs1 | 491.8 |
| C-H | [CH2]C#CC1CC1c1cccs1 + [H] | 376.4 |
| C-H | CC#C[C]1CC1c1cccs1 + [H] | 416.2 |
| C-H | CC#CC1[CH]C1c1cccs1 + [H] | 453.7 |
| C-H | CC#CC1C[C]1c1cccs1 + [H] | 400.4 |
| C-H | CC#CC1CC1c1[c]ccs1 + [H] | 482.2 |
| C-H | CC#CC1CC1c1c[c]cs1 + [H] | 482.2 |
| C-H | CC#CC1CC1c1cc[c]s1 + [H] | 491.0 |

**O=C(O)c1ccc(O)nn1**

| bond | radicals formed | bond dissociation enthalpy (kJ/mol) |
| --- | --- | --- |
| C-O | O=[C]c1ccc(O)nn1 + [OH] | 471.5 |
| C-C | O=[C]O + Oc1cc[c]nn1 | 436.8 |
| C-O | O=C(O)c1cc[c]nn1 + [OH] | 490.5 |
| O-H | [O]C(=O)c1ccc(O)nn1 + [H] | 474.5 |
| C-H | O=C(O)c1[c]cc(O)nn1 + [H] | 482.0 |
| C-H | O=C(O)c1c[c]c(O)nn1 + [H] | 478.0 |
| O-H | [O]c1ccc(C(=O)O)nn1 + [H] | 427.4 |

**CSc1ccc(C2CO2)o1**

| bond | radicals formed | bond dissociation enthalpy (kJ/mol) |
| --- | --- | --- |
| C-S | [CH3] + [S]c1ccc(C2CO2)o1 | 247.3 |
| C-S | C[S] + [c]1ccc(C2CO2)o1 | 391.2 |
| C-C | CSc1cc[c]o1 + [CH]1CO1 | 485.3 |
| C-H | [CH2]Sc1ccc(C2CO2)o1 + [H] | 400.5 |
| C-H | CSc1[c]cc(C2CO2)o1 + [H] | 502.6 |
| C-H | CSc1c[c]c(C2CO2)o1 + [H] | 504.6 |
| C-H | CSc1ccc([C]2CO2)o1 + [H] | 402.8 |
| C-H | CSc1ccc(C2[CH]O2)o1 + [H] | 433.6 |